# Bond dissociation enthalpies (calculated, gas phase, 298.15 K, some bonds left out, ±2 kJ/mol)

## NCC(N)C(=O)OCc1ccccc1

bond  radicals formed                   bond dissociation enthalpy (kJ/mol)
C-N   [NH2] + [CH2]C(N)C(=O)OCc1ccccc1  365.0
C-C   [CH2]N + N[CH]C(=O)OCc1ccccc1     271.1
C-N   NC[CH]C(=O)OCc1ccccc1 + [NH2]     341.5
C-C   N[CH]CN + O=[C]OCc1ccccc1         357.2
C-O   NCC(N)[C]=O + [O]Cc1ccccc1        414.5
C-C   [CH2]OC(=O)C(N)CN + [c]1ccccc1    427.2
N-H   [NH]CC(N)C(=O)OCc1ccccc1 + [H]    419.0
C-H   N[CH]C(N)C(=O)OCc1ccccc1 + [H]    388.2
C-H   NC[C](N)C(=O)OCc1ccccc1 + [H]     332.4
N-H   [NH]C(CN)C(=O)OCc1ccccc1 + [H]    424.1
C-H   NCC(N)C(=O)O[CH]c1ccccc1 + [H]    361.5
C-H   NCC(N)C(=O)OCc1[c]cccc1 + [H]     475.3
C-H   NCC(N)C(=O)OCc1c[c]ccc1 + [H]     471.6
C-H   NCC(N)C(=O)OCc1cc[c]cc1 + [H]     471.8

## NCCOC(=O)C(N)Br

bond  radicals formed             bond dissociation enthalpy (kJ/mol)
C-N   [NH2] + [CH2]COC(=O)C(N)Br  364.8
C-C   [CH2]N + [CH2]OC(=O)C(N)Br  350.8
C-O   [CH2]CN + NC(Br)C([O])=O    394.1
C-O   NCC[O] + NC(Br)[C]=O        426.6
C-C   NCCO[C]=O + N[CH]Br         371.5
C-N   NCCOC(=O)[CH]Br + [NH2]     360.6
C-Br  N[CH]C(=O)OCCN + [Br]       226.5
N-H   [NH]CCOC(=O)C(N)Br + [H]    423.3
C-H   N[CH]COC(=O)C(N)Br + [H]    382.2
C-H   NC[CH]OC(=O)C(N)Br + [H]    412.6
C-H   NCCOC(=O)[C](N)Br + [H]     369.1
N-H   [NH]C(Br)C(=O)OCCN + [H]    442.3

## NCCOC(=O)C(N)C(=O)O

bond  radicals formed                 bond dissociation enthalpy (kJ/mol)
C-N   [NH2] + [CH2]COC(=O)C(N)C(=O)O  373.4
C-C   [CH2]N + [CH2]OC(=O)C(N)C(=O)O  360.3
C-O   [CH2]CN + NC(C([O])=O)C(=O)O    395.9
C-O   NCC[O] + NC([C]=O)C(=O)O        430.2
C-C   NCCO[C]=O + N[CH]C(=O)O         307.1
C-N   NCCOC(=O)[CH]C(=O)O + [NH2]     339.7
C-C   N[CH]C(=O)OCCN + O=[C]O         308.3
C-O   NCCOC(=O)C(N)[C]=O + [OH]       468.7
N-H   [NH]CCOC(=O)C(N)C(=O)O + [H]    425.8
C-H   N[CH]COC(=O)C(N)C(=O)O + [H]    380.0
C-H   NC[CH]OC(=O)C(N)C(=O)O + [H]    423.3
C-H   NCCOC(=O)[C](N)C(=O)O + [H]     327.2
N-H   [NH]C(C(=O)O)C(=O)OCCN + [H]    434.3
O-H   NCCOC(=O)C(N)C([O])=O + [H]     472.9

## NCCOC(=O)C(N)C(F)(F)F

bond  radicals formed                   bond dissociation enthalpy (kJ/mol)
C-N   [NH2] + [CH2]COC(=O)C(N)C(F)(F)F  365.5
C-C   [CH2]N + [CH2]OC(=O)C(N)C(F)(F)F  351.6
C-O   [CH2]CN + NC(C([O])=O)C(F)(F)F    389.5
C-O   NCC[O] + NC([C]=O)C(F)(F)F        423.2
C-C   NCCO[C]=O + N[CH]C(F)(F)F         344.7
C-N   NCCOC(=O)[CH]C(F)(F)F + [NH2]     360.7
C-C   N[CH]C(=O)OCCN + F[C](F)F         326.5
C-F   NCCOC(=O)C(N)[C](F)F + [F]        531.4
N-H   [NH]CCOC(=O)C(N)C(F)(F)F + [H]    423.8
C-H   N[CH]COC(=O)C(N)C(F)(F)F + [H]    377.0
C-H   NC[CH]OC(=O)C(N)C(F)(F)F + [H]    414.2
C-H   NCCOC(=O)[C](N)C(F)(F)F + [H]     342.6
N-H   [NH]C(C(=O)OCCN)C(F)(F)F + [H]    434.2

## NCCOC(=O)C(N)C(N)=O

bond  radicals formed                 bond dissociation enthalpy (kJ/mol)
C-N   [NH2] + [CH2]COC(=O)C(N)C(N)=O  373.1
C-C   [CH2]N + [CH2]OC(=O)C(N)C(N)=O  359.9
C-O   [CH2]CN + NC(=O)C(N)C([O])=O    394.0
C-O   NCC[O] + NC(=O)C(N)[C]=O        433.2
C-C   NCCO[C]=O + N[CH]C(N)=O         323.4
C-N   NCCOC(=O)[CH]C(N)=O + [NH2]     341.6
C-C   N[CH]C(=O)OCCN + N[C]=O         297.0
C-N   NCCOC(=O)C(N)[C]=O + [NH2]      435.6
N-H   [NH]CCOC(=O)C(N)C(N)=O + [H]    431.4
C-H   N[CH]COC(=O)C(N)C(N)=O + [H]    381.2
C-H   NC[CH]OC(=O)C(N)C(N)=O + [H]    423.2
C-H   NCCOC(=O)[C](N)C(N)=O + [H]     308.0
N-H   [NH]C(C(N)=O)C(=O)OCCN + [H]    429.6
N-H   [NH]C(=O)C(N)C(=O)OCCN + [H]    489.0

## NCCOC(=O)C(N)C1CC1

bond  radicals formed                bond dissociation enthalpy (kJ/mol)
C-N   [NH2] + [CH2]COC(=O)C(N)C1CC1  364.9
C-C   [CH2]N + [CH2]OC(=O)C(N)C1CC1  348.0
C-O   NCC[O] + NC([C]=O)C1CC1        417.5
C-C   NCCO[C]=O + N[CH]C1CC1         356.7
C-N   NCCOC(=O)[CH]C1CC1 + [NH2]     322.0
C-C   N[CH]C(=O)OCCN + [CH]1CC1      334.5
N-H   [NH]CCOC(=O)C(N)C1CC1 + [H]    422.7
C-H   N[CH]COC(=O)C(N)C1CC1 + [H]    379.8
C-H   NC[CH]OC(=O)C(N)C1CC1 + [H]    417.0
C-H   NCCOC(=O)[C](N)C1CC1 + [H]     329.4
N-H   [NH]C(C(=O)OCCN)C1CC1 + [H]    423.8
C-H   NCCOC(=O)C(N)[C]1CC1 + [H]     449.2
C-H   NCCOC(=O)C(N)C1[CH]C1 + [H]    456.4

## NCCOC(=O)C(N)CO

bond  radicals formed             bond dissociation enthalpy (kJ/mol)
C-N   [NH2] + [CH2]COC(=O)C(N)CO  363.3
C-C   [CH2]N + [CH2]OC(=O)C(N)CO  347.4
C-O   NCC[O] + NC([C]=O)CO        418.7
C-C   NCCO[C]=O + N[CH]CO         365.3
C-N   NCCOC(=O)[CH]CO + [NH2]     345.2
C-C   N[CH]C(=O)OCCN + [CH2]O     293.2
C-O   [CH2]C(N)C(=O)OCCN + [OH]   406.9
N-H   [NH]CCOC(=O)C(N)CO + [H]    415.6
C-H   N[CH]COC(=O)C(N)CO + [H]    373.0
C-H   NC[CH]OC(=O)C(N)CO + [H]    427.1
C-H   NCCOC(=O)[C](N)CO + [H]     341.6
N-H   [NH]C(CO)C(=O)OCCN + [H]    421.5
C-H   NCCOC(=O)C(N)[CH]O + [H]    394.6
O-H   NCCOC(=O)C(N)C[O] + [H]     449.6

## NCCOC(=O)C(N)Cc1ccccc1

bond  radicals formed                    bond dissociation enthalpy (kJ/mol)
C-N   [NH2] + [CH2]COC(=O)C(N)Cc1ccccc1  369.3
C-C   [CH2]N + [CH2]OC(=O)C(N)Cc1ccccc1  356.4
C-O   NCC[O] + NC([C]=O)Cc1ccccc1        421.9
C-C   NCCO[C]=O + N[CH]Cc1ccccc1         367.7
C-N   NCCOC(=O)[CH]Cc1ccccc1 + [NH2]     347.5
C-C   N[CH]C(=O)OCCN + [CH2]c1ccccc1     256.9
C-C   [CH2]C(N)C(=O)OCCN + [c]1ccccc1    444.5
N-H   [NH]CCOC(=O)C(N)Cc1ccccc1 + [H]    423.2
C-H   N[CH]COC(=O)C(N)Cc1ccccc1 + [H]    383.8
C-H   NC[CH]OC(=O)C(N)Cc1ccccc1 + [H]    411.9
C-H   NCCOC(=O)[C](N)Cc1ccccc1 + [H]     336.4
N-H   [NH]C(Cc1ccccc1)C(=O)OCCN + [H]    423.7
C-H   NCCOC(=O)C(N)[CH]c1ccccc1 + [H]    384.9
C-H   NCCOC(=O)C(N)Cc1[c]cccc1 + [H]     473.3
C-H   NCCOC(=O)C(N)Cc1c[c]ccc1 + [H]     470.8
C-H   NCCOC(=O)C(N)Cc1cc[c]cc1 + [H]     473.0